**Calculated bonds broken and formed (isolated molecules, 298.15 K, bond dissociation enthalpies in kJ/mol, machine-learned potential, ±2 kJ/mol)**

COC(=O)c1occc1Cl + Cl → COC(=O)Cl + Clc1ccoc1: ΔH 39.7 kJ/mol
  broken: C-C in COC(=O)c1occc1Cl 477.5, Cl-H in Cl 431.1
  formed: C-Cl in COC(=O)Cl 359.7, C-H in Clc1ccoc1 509.2

CC(=O)OCC(=O)N(C)CN(C)C + N → CN(C)CN(C)C(=O)CN + CC(=O)O: ΔH -2.3 kJ/mol
  broken: C-O in CC(=O)OCC(=O)N(C)CN(C)C 353.0, N-H in N 448.6
  formed: C-N in CN(C)CN(C)C(=O)CN 346.6, O-H in CC(=O)O 457.3